Conformers (computed, isolated molecules, atoms numbered as in the SMILES, hydrogens last, machine-learned potential, ±0.4 kJ/mol)

COc1ccc([C@@H]2C=C2C(F)F)cc1

conformer: shape | ΔE (kJ/mol)
1: C1-O2-C3-C4 1°; C5-C6-C7-C8 -156°; C8-C9-C10-F11 128° | 0.00
2: C1-O2-C3-C4 -179°; C5-C6-C7-C8 -155°; C8-C9-C10-F11 125° | 0.33
3: C1-O2-C3-C4 -178°; C5-C6-C7-C8 -137°; C8-C9-C10-F11 -112° | 1.46

COc1ccc([C@@H]2C=C2C2CC2)cc1

1: C1-O2-C3-C4 1°; C5-C6-C7-C8 -154°; C8-C9-C10-C11 151° | 0.00
2: C1-O2-C3-C4 -180°; C5-C6-C7-C8 -155°; C8-C9-C10-C11 151° | 0.38
3: C1-O2-C3-C4 1°; C5-C6-C7-C8 -155°; C8-C9-C10-C11 -59° | 8.03
4: C1-O2-C3-C4 -180°; C5-C6-C7-C8 -150°; C8-C9-C10-C11 26° | 8.57
5: C1-O2-C3-C4 -179°; C5-C6-C7-C8 122°; C8-C9-C10-C11 0° | 19.15